Tautomers, calculated (isolated molecules, 298.15 K, machine-learned potential, ±2 kJ/mol)

| tautomer A | tautomer B | ΔH (A to B) (kJ/mol) | ΔG (A to B) (kJ/mol) | B at equilibrium (%) |
| --- | --- | --- | --- | --- |
| COC(=O)C1CCCC1O | COC(O)=C1CCCC1O | 103 | 103 | <1 |
| CC(=O)OC(O)C=CC(=O)CO | CC(=O)OC(O)C=CC(O)C=O | 21 | 21 | <1 |
| CC(=O)OC(O)C=CC(=O)CO | C=C(O)OC(O)C=CC(O)C=O | 135 | 142 | <1 |
| CC(=O)OC(O)C=CC(=O)CO | C=C(O)OC(O)C=CC(O)=CO | 147 | 149 | <1 |
| CC(=O)OC(O)C=CC(=O)CO | CC(=O)OC(O)C=CC(O)=CO | 23 | 23 | <1 |